# Geometry (calculated, gas phase, Å, at the energy minimum)

24
C9H12O3
H 1.871 1.299 -1.480
O 0.035 0.384 0.045
C 3.059 -0.358 -0.872
H -1.997 2.312 0.714
H 3.984 -0.740 1.008
C 3.011 -0.444 0.630
H 2.260 -1.176 0.928
H -3.209 1.966 1.953
O 4.023 -0.708 -1.511
H -1.171 0.630 2.348
C -0.254 -1.335 -1.344
C -2.671 1.545 1.106
H 2.707 0.512 1.056
C 0.541 -0.282 -1.036
C -1.862 0.332 1.557
H -2.541 -0.417 1.962
H -0.094 -2.033 -2.147
O -3.654 1.199 0.150
C -1.327 -1.325 -0.392
C -1.103 -0.270 0.433
H -3.210 0.748 -0.574
C 1.832 0.211 -1.580
H -2.150 -2.014 -0.320
H 1.920 -0.036 -2.635
SMILES: CC(=O)Cc1ccc(CCO)o1

21
C8H10O3
C 1.697 -1.650 -0.820
C 0.795 -1.437 -2.006
C -1.399 -0.842 0.913
H 0.043 3.110 1.524
H 0.658 2.839 -0.692
H 0.604 -2.733 0.649
H -1.609 3.263 0.918
H -1.959 -1.757 0.994
C -0.058 -0.745 0.738
H 0.337 -0.449 -1.947
H -2.923 0.816 1.074
H -0.019 -2.163 -1.996
H 1.370 -1.525 -2.922
C -0.830 1.315 0.807
C 1.031 -1.733 0.551
C -0.649 2.786 0.742
O -0.203 3.230 -0.531
O 2.895 -1.771 -0.928
C -1.902 0.500 0.955
O 0.309 0.569 0.676
H 1.812 -1.624 1.302
SMILES: CC(=O)Cc1ccc(CO)o1